Calculated heats of reaction (isolated molecules, 298.15 K, ±0.7 kcal/mol):

reaction: ΔH (kcal/mol) | Gibbs energy of reaction (kcal/mol)
ClCC1COOC1 + chlorine (ClCl) ⇌ ClCC1(Cl)COOC1 + hydrogen chloride (Cl): -28.3 | -27.3
ClCC1COOC1 ⇌ C=C1COOC1 + hydrogen chloride (Cl): 15.1 | 4.9
ClCC1COOC1 + methane (C) ⇌ CC1COOC1 + chloromethane (CCl): 4.1 | 2.8
ClCC1COOC1 + water (O) ⇌ OCC1COOC1 + hydrogen chloride (Cl): 5.7 | 6.1
CN(C)c1ncccc1CO + nitric acid (O[N+](=O)[O-]) ⇌ CN(C)c1nccc([N+](=O)[O-])c1CO + water (O): -27.6 | -25.9
CN(C)c1ncccc1CO + chlorine (ClCl) ⇌ CN(C)c1nccc(Cl)c1CO + hydrogen chloride (Cl): -29.1 | -28.6
CN(C)c1ncccc1CO + chlorine (ClCl) ⇌ CN(CCl)c1ncccc1CO + hydrogen chloride (Cl): -31.3 | -30.6
CN(C)c1ncccc1CO + chlorine (ClCl) ⇌ CN(C)c1nc(Cl)ccc1CO + hydrogen chloride (Cl): -30.8 | -30.4
CCN1CCCCC1 + chlorine (ClCl) ⇌ ClCCN1CCCCC1 + hydrogen chloride (Cl): -28.3 | -28.1
CCN1CCCCC1 + methane (C) ⇌ ethane (CC) + CN1CCCCC1: 3.3 | 2.6
CCN1CCCCC1 + chlorine (ClCl) ⇌ CCN1CCCC(Cl)C1 + hydrogen chloride (Cl): -32.1 | -31.6
COC(C)(OC)c1ccncc1 + chlorine (ClCl) ⇌ COC(C)(OCCl)c1ccncc1 + hydrogen chloride (Cl): -29.0 | -28.1
COC(C)(OC)c1ccncc1 + methane (C) ⇌ COC(C)OC + Cc1ccncc1: 5.2 | 1.7
COC(C)(OC)c1ccncc1 + chlorine (ClCl) ⇌ COC(CCl)(OC)c1ccncc1 + hydrogen chloride (Cl): -26.7 | -26.0
COC(C)(OC)c1ccncc1 + nitric acid (O[N+](=O)[O-]) ⇌ COC(C)(OC)c1ccncc1[N+](=O)[O-] + water (O): -24.4 | -22.6
Cc1ccc2nc(S(C)(=O)=O)[nH]c2c1 + chlorine (ClCl) ⇌ Cc1cc2[nH]c(S(C)(=O)=O)nc2cc1Cl + hydrogen chloride (Cl): -29.0 | -27.8
Cc1ccc2nc(S(C)(=O)=O)[nH]c2c1 + chlorine (ClCl) ⇌ Cc1cc(Cl)c2nc(S(C)(=O)=O)[nH]c2c1 + hydrogen chloride (Cl): -27.9 | -27.4
Cc1ccc2nc(S(C)(=O)=O)[nH]c2c1 + chlorine (ClCl) ⇌ Cc1ccc2nc(S(=O)(=O)CCl)[nH]c2c1 + hydrogen chloride (Cl): -22.8 | -21.9
Cc1ccc2nc(S(C)(=O)=O)[nH]c2c1 + nitric acid (O[N+](=O)[O-]) ⇌ Cc1cc([N+](=O)[O-])c2nc(S(C)(=O)=O)[nH]c2c1 + water (O): -25.2 | -23.8
CC(=O)NCC(C)CS + methane (C) ⇌ CC(=O)NCC(C)C + methanethiol (CS): 5.3 | 2.0
CC(=O)NCC(C)CS + chlorine (ClCl) ⇌ CC(=O)NCC(C)(Cl)CS + hydrogen chloride (Cl): -32.3 | -31.7
CC(=O)NCC(C)CS + methane (C) ⇌ CC(C)CS + N-methylacetamide (CNC(C)=O): 6.6 | 2.8
CC(=O)NCC(C)CS + chlorine (ClCl) ⇌ CC(=O)NC(Cl)C(C)CS + hydrogen chloride (Cl): -29.7 | -29.6
CC(=O)OCC(N)CC(N)=O + chlorine (ClCl) ⇌ NC(=O)CC(N)COC(=O)CCl + hydrogen chloride (Cl): -22.7 | -22.0
CC(=O)OCC(N)CC(N)=O + chlorine (ClCl) ⇌ CC(=O)OCC(N)C(Cl)C(N)=O + hydrogen chloride (Cl): -27.1 | -26.5
CC(=O)OCC(N)CC(N)=O + water (O) ⇌ acetic acid (CC(=O)O) + NC(=O)CC(N)CO: 2.9 | 1.8
CC(=O)OCC(N)CC(N)=O + methane (C) ⇌ CC(N)CC(N)=O + methyl acetate (COC(C)=O): 5.2 | 2.7
CC(=O)NCNC(=O)Cc1ccccc1 + nitric acid (O[N+](=O)[O-]) ⇌ CC(=O)NCNC(=O)Cc1ccc([N+](=O)[O-])cc1 + water (O): -30.3 | -28.9
CC(=O)NCNC(=O)Cc1ccccc1 + chlorine (ClCl) ⇌ O=C(CCl)NCNC(=O)Cc1ccccc1 + hydrogen chloride (Cl): -26.8 | -25.4
CC(=O)NCNC(=O)Cc1ccccc1 + chlorine (ClCl) ⇌ CC(=O)NCNC(=O)Cc1cccc(Cl)c1 + hydrogen chloride (Cl): -29.6 | -29.0